# Bonds broken and formed, calculated (gas phase, 298.15 K, bond dissociation enthalpies in kcal/mol, machine-learned potential, ±0.5 kcal/mol)

C=CC(Cl)OCC=C[Si](C)(C)C + methane (C) → CC=C[Si](C)(C)C + C=CC(Cl)OC: ΔH 4.8 kcal/mol
  broken: C-C in C=CC(Cl)OCC=C[Si](C)(C)C 96.6, C-H in methane (C) 104.7
  formed: C-C in CC=C[Si](C)(C)C 98.2, C-H in C=CC(Cl)OC 98.3

CC(=O)C1CCC(=O)O1 + hydrogen chloride (Cl) → O=C1CCC(Cl)O1 + acetaldehyde (CC=O): ΔH 10.8 kcal/mol
  broken: C-C in CC(=O)C1CCC(=O)O1 80.4, Cl-H in hydrogen chloride (Cl) 103.0
  formed: C-Cl in O=C1CCC(Cl)O1 83.5, C-H in acetaldehyde (CC=O) 89.1